# Reaction enthalpies from bond strengths, calculated (isolated molecules, 298.15 K, bond dissociation enthalpies in kJ/mol, from a machine-learned potential, ±3 kJ/mol)

CC(=O)NCC=Cc1cccc(C(C)=O)c1 + chloromethane (CCl) -> acetone (CC(C)=O) + CC(=O)NCC=Cc1cccc(Cl)c1: ΔH 2.2 kJ/mol
  broken: C-C in CC(=O)NCC=Cc1cccc(C(C)=O)c1 409.9, C-Cl in chloromethane (CCl) 349.7
  formed: C-C in acetone (CC(C)=O) 352.2, C-Cl in CC(=O)NCC=Cc1cccc(Cl)c1 405.2